Conformers, calculated (isolated molecules, atoms numbered as in the SMILES, hydrogens last, ±0.4 kJ/mol)

**NC(=O)CO[SiH3]**

| conformer | shape | relative energy (kJ/mol) |
| --- | --- | --- |
| 1 | H7-N1-C2-O3 0°; N1-C2-C4-O5 1°; C2-C4-O5-Si6 -179° | 0.00 |
| 2 | H7-N1-C2-O3 -1°; N1-C2-C4-O5 0°; C2-C4-O5-Si6 170° | 0.10 |
| 3 | H7-N1-C2-O3 -2°; N1-C2-C4-O5 -164°; C2-C4-O5-Si6 -42° | 7.67 |
| 4 | H7-N1-C2-O3 166°; N1-C2-C4-O5 167°; C2-C4-O5-Si6 171° | 24.86 |

13
NC(=O)CO[SiH3] conformer 1, 0.00 kJ/mol
N 1.559 -1.505 0.367
C 0.231 -1.725 0.304
O -0.300 -2.809 0.445
C -0.617 -0.495 0.038
O 0.178 0.668 -0.111
Si -0.513 2.133 -0.393
H 2.169 -2.282 0.534
H 1.918 -0.579 0.234
H -1.311 -0.395 0.876
H -1.198 -0.693 -0.865
H 0.598 3.080 -0.553
H -1.375 2.522 0.740
H -1.338 2.079 -1.616

13
NC(=O)CO[SiH3] conformer 2, 0.10 kJ/mol
N 0.578 1.059 -1.828
C -0.680 0.795 -1.421
O -1.686 1.160 -1.996
C -0.788 -0.018 -0.144
O 0.487 -0.345 0.379
Si 0.646 -1.005 1.877
H 0.713 1.577 -2.675
H 1.355 0.702 -1.306
H -1.369 0.576 0.565
H -1.357 -0.919 -0.381
H 0.030 -0.120 2.884
H 2.089 -1.143 2.107
H -0.020 -2.321 1.939

13
NC(=O)CO[SiH3] conformer 3, 7.67 kJ/mol
N 1.516 1.141 1.393
C 0.663 0.311 0.751
O 0.526 -0.863 1.034
C -0.099 0.917 -0.414
O -1.187 0.137 -0.784
Si -1.234 -1.513 -0.911
H 2.046 0.781 2.166
H 1.527 2.125 1.210
H 0.608 1.030 -1.244
H -0.459 1.913 -0.149
H 0.043 -2.058 -1.408
H -1.684 -2.204 0.304
H -2.265 -1.718 -1.948

13
NC(=O)CO[SiH3] conformer 4, 24.86 kJ/mol
N -0.337 -0.063 2.573
C 0.133 -0.658 1.438
O 0.680 -1.734 1.431
C -0.173 0.137 0.174
O 0.580 -0.354 -0.895
Si 0.316 0.147 -2.432
H -0.589 0.907 2.582
H -0.120 -0.504 3.448
H 0.041 1.196 0.353
H -1.249 0.043 -0.017
H 0.598 1.592 -2.562
H -1.097 -0.076 -2.803
H 1.216 -0.631 -3.291

**COC/C=C(/C1CC1)C(C)(C)C**

| conformer | shape | relative energy (kJ/mol) |
| --- | --- | --- |
| 1 | C1-O2-C3-C4 -178°; O2-C3-C4-C5 -153°; C4-C5-C6-C7 -25°; C4-C5-C9-C10 -166° | 0.00 |
| 2 | C1-O2-C3-C4 -72°; O2-C3-C4-C5 143°; C4-C5-C6-C7 26°; C4-C5-C9-C10 51° | 0.52 |
| 3 | C1-O2-C3-C4 72°; O2-C3-C4-C5 -142°; C4-C5-C6-C7 95°; C4-C5-C9-C10 -176° | 2.49 |
| 4 | C1-O2-C3-C4 66°; O2-C3-C4-C5 58°; C4-C5-C6-C7 27°; C4-C5-C9-C10 32° | 2.91 |
| 5 | C1-O2-C3-C4 176°; O2-C3-C4-C5 101°; C4-C5-C6-C7 -97°; C4-C5-C9-C10 74° | 3.28 |

**CC[C@@]1(Cl)CC[C@@]2([C@H](N)O)NC[C@@](C)(S(C)(=O)=O)[C@@H]2C1**

| conformer | shape | relative energy (kJ/mol) |
| --- | --- | --- |
| 1 | C1-C2-C3-Cl4 -180°; C6-C7-C8-N9 -174°; C7-C8-N9-H31 -73°; C7-C8-O10-H33 47°; C12-C13-S15-C16 -73° | 0.00 |
| 2 | C1-C2-C3-Cl4 -65°; C6-C7-C8-N9 59°; C7-C8-N9-H31 163°; C7-C8-O10-H33 -177°; C12-C13-S15-C16 56°; C2 on C3 axial; Cl4 on C3 equatorial; C8 on C7 axial; N11 on C7 equatorial; C13 on C19 equatorial | 4.10 |
| 3 | C1-C2-C3-Cl4 69°; C6-C7-C8-N9 59°; C7-C8-N9-H31 -76°; C7-C8-O10-H33 177°; C12-C13-S15-C16 -69°; C2 on C3 axial; Cl4 on C3 equatorial; C8 on C7 axial; N11 on C7 equatorial; C13 on C19 equatorial | 4.62 |
| 4 | C1-C2-C3-Cl4 -67°; C6-C7-C8-N9 -85°; C7-C8-N9-H31 170°; C7-C8-O10-H33 -49°; C12-C13-S15-C16 -65°; C2 on C3 axial; Cl4 on C3 equatorial; C8 on C7 axial; N11 on C7 equatorial; C13 on C19 equatorial | 7.03 |
| 5 | C1-C2-C3-Cl4 68°; C6-C7-C8-N9 -164°; C7-C8-N9-H31 87°; C7-C8-O10-H33 39°; C12-C13-S15-C16 50°; C2 on C3 axial; Cl4 on C3 equatorial; C8 on C7 axial; N11 on C7 equatorial; C13 on C19 equatorial; hydrogen bond O10-H···N11 2.02 Å | 7.88 |